Computed bond dissociation enthalpy by substituent (isolated molecules, 298.15 K, machine-learned potential, ±0.6 kcal/mol):

substituent,molecule,product,bond dissociation enthalpy (kcal/mol)
chloro,S=C(CCl)c1ccc(Cl)cc1,S=[C]c1ccc(Cl)cc1 + [CH2]Cl,79.0
cyclopropyl,S=C(CC1CC1)c1ccc(Cl)cc1,S=[C]c1ccc(Cl)cc1 + [CH2]C1CC1,80.1
bromo,S=C(CBr)c1ccc(Cl)cc1,S=[C]c1ccc(Cl)cc1 + [CH2]Br,81.0
allyl,C=CCCC(=S)c1ccc(Cl)cc1,[CH2]CC=C + S=[C]c1ccc(Cl)cc1,82.9
H,CC(=S)c1ccc(Cl)cc1,[CH3] + S=[C]c1ccc(Cl)cc1,83.6

substituent,molecule,product,bond dissociation enthalpy (kcal/mol)
cyclopropyl,CS(=O)(=O)CC(=O)c1cccc(C2CC2)c1,CS(=O)(=O)CC(=O)c1[c]c(C2CC2)ccc1 + [H],110.9
acetyl,CC(=O)c1cccc(C(=O)CS(C)(=O)=O)c1,CC(=O)c1[c]c(C(=O)CS(C)(=O)=O)ccc1 + [H],111.3
methoxy,COc1cccc(C(=O)CS(C)(=O)=O)c1,COc1[c]c(C(=O)CS(C)(=O)=O)ccc1 + [H],112.2
ethynyl,C#Cc1cccc(C(=O)CS(C)(=O)=O)c1,C#Cc1[c]c(C(=O)CS(C)(=O)=O)ccc1 + [H],113.4
trifluoromethyl,CS(=O)(=O)CC(=O)c1cccc(C(F)(F)F)c1,CS(=O)(=O)CC(=O)c1[c]c(C(F)(F)F)ccc1 + [H],113.7